Reaction thermochemistry (calculated, gas phase, 298.15 K, ±2 kJ/mol)

| reaction | reaction enthalpy (kJ/mol) |
| --- | --- |
| NCS(=O)(=O)NCF + chlorine (ClCl) ⇌ NC(Cl)S(=O)(=O)NCF + hydrogen chloride (Cl) | -111.8 |
| NCS(=O)(=O)NCF + chlorine (ClCl) ⇌ NCS(=O)(=O)NC(F)Cl + hydrogen chloride (Cl) | -114.4 |
| CN=C(C)Cl + chlorine (ClCl) ⇌ CC(Cl)=NCCl + hydrogen chloride (Cl) | -112.4 |
| CN=C(C)Cl + methane (C) ⇌ ethane (CC) + CN=CCl | 39.0 |
| CN=C(C)Cl + hydrogen ([H][H]) ⇌ CNC(C)Cl | -86.3 |
| CN=C(C)Cl + chlorine (ClCl) ⇌ CN=C(Cl)CCl + hydrogen chloride (Cl) | -100.1 |
| N#CC=CP + methane (C) ⇌ C=CP + acetonitrile (CC#N) | 16.3 |
| N#CC=CP + hydrogen bromide (Br) ⇌ N#CC(Br)CP | -48.8 |
| N#CC=CP + hydrogen chloride (Cl) ⇌ N#CCC(P)Cl | -46.0 |
| N#CC=CP + bromine (BrBr) ⇌ N#CC(Br)C(P)Br | -79.6 |
| N#CC=CP + hydrogen bromide (Br) ⇌ N#CCC(P)Br | -55.9 |
| N#CC=CP + hydrogen ([H][H]) ⇌ N#CCCP | -120.3 |
| N#CC=CP + water (O) ⇌ N#CCC(O)P | -28.4 |
| N#CC=CP + water (O) ⇌ NC(=O)C=CP | -77.0 |
| COCC(N)CF + chlorine (ClCl) ⇌ COCC(N)C(F)Cl + hydrogen chloride (Cl) | -130.5 |
| COCC(N)CF + methane (C) ⇌ CCOC + NCCF | 23.3 |
| COCC(N)CF + methane (C) ⇌ fluoromethane (CF) + COCC(C)N | 22.6 |
| COCC(N)CF + chlorine (ClCl) ⇌ NC(CF)COCCl + hydrogen chloride (Cl) | -133.6 |
| C#CCOC1CC1 + methane (C) ⇌ acetylene (C#C) + CCOC1CC1 | 15.1 |
| C#CCOC1CC1 + hydrogen ([H][H]) ⇌ C#CCOC(C)C | -168.8 |
| C#CCOC1CC1 + chlorine (ClCl) ⇌ C#CCOC1CC1Cl + hydrogen chloride (Cl) | -116.5 |
| C#CCOC1CC1 + methane (C) ⇌ propyne (C#CC) + methoxycyclopropane (COC1CC1) | 7.2 |
| C#CCOC1CC1 + hydrogen ([H][H]) ⇌ C=CCOC1CC1 | -175.8 |
| C#CCOC1CC1 + hydrogen ([H][H]) ⇌ C#CCOCCC | -155.7 |
| C#CCOC1CC1 + chlorine (ClCl) ⇌ C#CCOC1(Cl)CC1 + hydrogen chloride (Cl) | -127.6 |
| CS(=O)C#CCC(N)=O + chlorine (ClCl) ⇌ CS(=O)C#CC(Cl)C(N)=O + hydrogen chloride (Cl) | -89.6 |
| CS(=O)C#CCC(N)=O + chlorine (ClCl) ⇌ NC(=O)CC#CS(=O)CCl + hydrogen chloride (Cl) | -100.3 |
| CS(=O)C#CCC(N)=O + methane (C) ⇌ CCC#CS(C)=O + formamide (NC=O) | 36.1 |
| CS(=O)C#CCC(N)=O + methane (C) ⇌ CC#CS(C)=O + acetamide (CC(N)=O) | 9.9 |
| CS(=O)C#CCC(N)=O + hydrogen ([H][H]) ⇌ CS(=O)C=CCC(N)=O | -195.6 |
| CS(=O)C#CCC(N)=O + water (O) ⇌ CS(=O)C#CCC(=O)O + ammonia (N) | 17.2 |